## Electron affinities of radicals, computed (isolated molecules, 298.15 K, ±0.5 kcal/mol)

| radical | anion | electron affinity (kcal/mol) |
| --- | --- | --- |
| CN(C)C1CO[C](C(=O)N=[N+]=[N-])C1 | CN(C)C1CO[C-](C(=O)N=[N+]=[N-])C1 | 36.5 |
| CC(Br)C[CH]C(N)=O | CC(Br)C[CH-]C(N)=O | 43.0 |
| N#C[CH]CC(CC=O)c1ccc(C(F)(F)F)cc1 | N#C[CH-]CC(CC=O)c1ccc(C(F)(F)F)cc1 | 47.5 |
| CN(C)CC([O])CCl | CN(C)CC([O-])CCl | 54.8 |
| N#CCCC([CH]C=O)c1ccc(C(F)(F)F)cc1 | N#CCCC([CH-]C=O)c1ccc(C(F)(F)F)cc1 | 62.4 |
| CC(Br)CCC([NH])=O | CC(Br)CCC([NH-])=O | 71.8 |
| O=C([N]CC(F)(F)F)NCCl | O=C([N-]CC(F)(F)F)NCCl | 79.2 |